# Conformers, calculated (isolated molecules, atoms numbered as in the SMILES, hydrogens last, ±0.1 kcal/mol)

## CC(=O)C[C@@H]1C[C@H]1C1CCC1

conformer  shape                                                  energy above the lowest (kcal/mol)
1          C1-C2-C4-C5 -175°; C2-C4-C5-C6 155°; C6-C7-C8-C9 -93°  0.00
2          C1-C2-C4-C5 -172°; C2-C4-C5-C6 158°; C6-C7-C8-C9 141°  0.01
3          C1-C2-C4-C5 56°; C2-C4-C5-C6 144°; C6-C7-C8-C9 -94°    0.16
4          C1-C2-C4-C5 176°; C2-C4-C5-C6 -88°; C6-C7-C8-C9 -93°   0.48
5          C1-C2-C4-C5 65°; C2-C4-C5-C6 -89°; C6-C7-C8-C9 161°    0.62

## CC(=O)C[C@@H]1C[C@@H]1C=O

conformer  shape                                                  energy above the lowest (kcal/mol)
1          C1-C2-C4-C5 -178°; C2-C4-C5-C6 141°; C6-C7-C8-O9 -19°  0.00
2          C1-C2-C4-C5 172°; C2-C4-C5-C6 -89°; C6-C7-C8-O9 -23°   1.16
3          C1-C2-C4-C5 88°; C2-C4-C5-C6 -87°; C6-C7-C8-O9 -18°    2.00

## CC(=O)C[C@@H]1C[C@H]1C=O

conformer  shape                                                 energy above the lowest (kcal/mol)
1          C1-C2-C4-C5 173°; C2-C4-C5-C6 149°; C6-C7-C8-O9 25°   0.00
2          C1-C2-C4-C5 80°; C2-C4-C5-C6 142°; C6-C7-C8-O9 33°    0.25
3          C1-C2-C4-C5 -59°; C2-C4-C5-C6 -76°; C6-C7-C8-O9 34°   0.61
4          C1-C2-C4-C5 -179°; C2-C4-C5-C6 -87°; C6-C7-C8-O9 32°  0.65
5          C1-C2-C4-C5 -102°; C2-C4-C5-C6 24°; C6-C7-C8-O9 30°   1.08

## CC(=O)C[C@@H]1C[C@@H]1CC#N

conformer  shape                                                   energy above the lowest (kcal/mol)
1          C1-C2-C4-C5 -159°; C2-C4-C5-C6 169°; C6-C7-C8-C9 -137°  0.00
2          C1-C2-C4-C5 167°; C2-C4-C5-C6 147°; C6-C7-C8-C9 84°     0.07
3          C1-C2-C4-C5 -180°; C2-C4-C5-C6 -91°; C6-C7-C8-C9 -145°  0.26
4          C1-C2-C4-C5 82°; C2-C4-C5-C6 148°; C6-C7-C8-C9 82°      0.60